Computed effects of one substituent (gas phase, 298.15 K, machine-learned potential, ±2 kJ/mol)

Deprotonation enthalpy

substituent: molecule; product; deprotonation enthalpy (kJ/mol)
- nitro: CC(=O)CNC(=O)NC[N+](=O)[O-]; CC(=O)CNC(=O)N[CH-][N+](=O)[O-]; 1422.4
- acetyl: CC(=O)CNC(=O)NCC(C)=O; CC(=O)[CH-]NC(=O)NCC(C)=O; 1443.7
- methylsulfonyl: CC(=O)CNC(=O)NCS(C)(=O)=O; CC(=O)CNC(=O)N[CH-]S(C)(=O)=O; 1461.2
- methoxycarbonyl: COC(=O)CNC(=O)NCC(C)=O; COC(=O)[CH-]NC(=O)NCC(C)=O; 1465.0
- formyl: CC(=O)CNC(=O)NCC=O; CC(=O)CNC(=O)N[CH-]C=O; 1465.9
- cyano: CC(=O)CNC(=O)NCC#N; CC(=O)CNC(=O)N[CH-]C#N; 1491.6
- carboxy: CC(=O)CNC(=O)NCC(=O)O; CC(=O)CNC(=O)N[CH-]C(=O)O; 1495.9
- carbamoyl: CC(=O)CNC(=O)NCC(N)=O; CC(=O)CNC(=O)N[CH-]C(N)=O; 1511.7

Proton affinity

substituent: molecule; product; proton affinity (kJ/mol)
- fluoro: O=C(OCF)OCF; [OH+]=C(OCF)OCF; 774.9
- 4-nitrophenyl: O=C(OCF)OCc1ccc([N+](=O)[O-])cc1; O=[N+]([O-])c1ccc(COC(=[OH+])OCF)cc1; 793.4
- H: COC(=O)OCF; COC(=[OH+])OCF; 800.2
- amino: NCOC(=O)OCF; NCOC(=[OH+])OCF; 836.7
- hydroxymethyl: O=C(OCF)OCCO; OCCOC(=[OH+])OCF; 844.0
- methoxymethyl: COCCOC(=O)OCF; COCCOC(=[OH+])OCF; 865.8